Proton affinities (computed, isolated molecules, 298.15 K, from a machine-learned potential, ±0.4 kcal/mol)

C=CSC(C=C)SC:

ion formed: atom | proton affinity (kcal/mol)
C=CSC(C=C)[SH+]C: S | 203.5
C=C[SH+]C(C=C)SC: S | 201.2

C=CSC(N)C=C:

C=CSC([NH3+])C=C: N | 216.8

C=CSC(O)C=C:

C=C[SH+]C(O)C=C: S | 197.6

C=CSC([SiH3])C=C:

C=C[SH+]C([SiH3])C=C: S | 199.7